## Electron affinities of radicals (calculated, gas phase, 298.15 K, from a machine-learned potential, ±2 kJ/mol)

radical,anion,electron affinity (kJ/mol)
O=C([N]Cc1ccccc1)c1ccccc1,O=C([N-]Cc1ccccc1)c1ccccc1,297.0
[O]C(=O)CNC(=O)c1ccccc1,O=C([O-])CNC(=O)c1ccccc1,399.1
O=C(O)[CH]NC(=O)c1ccccc1,O=C(O)[CH-]NC(=O)c1ccccc1,183.6
O=C(O)C[N]C(=O)c1ccccc1,O=C(O)C[N-]C(=O)c1ccccc1,370.7
O=C[C](F)NC(=O)c1ccccc1,O=C[C-](F)NC(=O)c1ccccc1,197.3
O=CC(F)[N]C(=O)c1ccccc1,O=CC(F)[N-]C(=O)c1ccccc1,353.6
O=C[C](NC(=O)c1ccccc1)C(=O)O,O=C[C-](NC(=O)c1ccccc1)C(=O)O,293.0
O=CC([N]C(=O)c1ccccc1)C(=O)O,O=CC([N-]C(=O)c1ccccc1)C(=O)O,392.6
[O]C(=O)C(C=O)NC(=O)c1ccccc1,O=CC(NC(=O)c1ccccc1)C(=O)[O-],430.3
O=CC([N]C(=O)c1ccccc1)[N+](=O)[O-],O=CC([N-]C(=O)c1ccccc1)[N+](=O)[O-],382.5
O=C[C](O)NC(=O)c1ccccc1,O=C[C-](O)NC(=O)c1ccccc1,150.3
[O]C(C=O)NC(=O)c1ccccc1,O=CC([O-])NC(=O)c1ccccc1,303.3
O=CC(O)[N]C(=O)c1ccccc1,O=CC(O)[N-]C(=O)c1ccccc1,349.6
[C]#CC(c1ccccc1)C1CO1,[C-]#CC(c1ccccc1)C1CO1,322.3
[C]#CC(c1ccccc1)P(C)C,[C-]#CC(c1ccccc1)P(C)C,317.6
[C]#CC(c1ccccc1)c1ccco1,[C-]#CC(c1ccccc1)c1ccco1,323.6
[C]#CCC(C)c1ccccc1,[C-]#CCC(C)c1ccccc1,294.2
[C]#CCC(c1ccccc1)c1ccc(C)cc1,[C-]#CCC(c1ccccc1)c1ccc(C)cc1,300.5